Geometry, calculated (isolated molecules, Å, at the energy minimum)

24
C8H14O2
C 0.5932 0.0064 0.8956
H 0.2853 -1.3269 -3.9858
C 0.4628 1.1261 -1.1742
C -1.1594 -0.0089 2.6361
H -1.2317 1.0401 0.7069
H 2.2636 1.7022 -2.1710
H -0.6816 -1.3817 4.3169
H -2.4590 -1.5868 1.7854
H -1.3040 0.7992 3.3426
H 0.7854 2.0022 -3.0863
H 0.2761 2.0939 -0.7015
H -0.1733 -1.9992 2.6832
O 1.1968 0.2992 -0.2812
O 0.1957 -0.4509 -3.6098
C 1.4791 -0.0125 -3.1758
C -2.1974 -1.0984 2.7121
H 1.2288 -0.6227 1.5029
H -0.4961 0.6568 -1.4035
H 1.9365 -0.7522 -2.5158
H -3.0042 -0.9847 3.4198
C 1.2876 1.2897 -2.4301
C -0.8115 -1.3362 3.2466
C -0.6117 0.3991 1.3194
H 2.1389 0.1464 -4.0325

Structure: OCCCO/C=C/C1CC1

24
C8H14O2
H 3.4501 -1.9932 -0.3638
C 1.7399 -2.6507 0.7522
C -2.1315 2.8841 0.6046
C -1.4983 1.5363 0.3629
O 0.6232 -0.2589 -0.4584
H -2.3374 3.4902 -0.2653
H -0.7967 1.1956 1.1097
C -1.1989 1.1320 -1.0191
H 2.8786 -0.8370 0.8374
C 2.5547 -1.5542 0.0822
H -0.0231 0.0470 -2.4119
H -1.8328 1.5108 -1.8104
C -0.2080 0.3169 -1.3794
H 2.3890 -3.2740 1.3645
C -2.9411 1.6387 0.7972
H 0.2706 -1.4678 1.1345
H 2.4109 -0.0579 -1.4712
O 0.7456 -2.1464 1.6231
H 1.2932 -3.2931 -0.0168
H -1.8229 3.4322 1.4811
C 1.7999 -0.8416 -1.0166
H 1.5088 -1.5511 -1.7983
H -3.6923 1.4053 0.0576
H -3.1815 1.3369 1.8046

Structure: OCCCO/C=C\C1CC1

19
C7H10N2
C -0.1062 -0.9018 1.2018
C -1.8276 -0.1075 -0.7521
H 1.5733 2.2940 -0.9966
H 1.2444 2.4605 -2.7143
C -1.3984 -1.3926 1.0818
H -2.5318 0.1945 -1.5209
H 1.8061 0.9059 -2.0697
N -2.2487 -1.0091 0.1197
C -0.5448 0.4653 -0.7300
N -0.2131 1.4370 -1.6616
C 0.8067 -1.3747 2.2955
H 1.0727 -0.5562 2.9641
H -1.7698 -2.1291 1.7831
H 1.3304 0.4385 0.3332
H -0.7592 1.3848 -2.5039
H 1.7316 -1.7773 1.8833
H 0.3322 -2.1542 2.8878
C 0.3257 0.0429 0.2695
C 1.1764 1.7795 -1.8707

Structure: CNc1cncc(C)c1

17
C3H10O3Si
H 0.2547 1.6945 -1.8609
H 0.4477 -1.2694 1.3686
H -0.1259 -2.8386 0.7567
H -1.2360 -1.7728 1.6459
H -0.7680 2.6452 1.7314
C -0.4064 -1.7993 0.9463
H -0.4056 -0.8629 -2.1597
Si 1.1707 1.1772 -0.8202
H 2.5544 1.6291 -0.9617
C 0.0963 -1.2306 -1.2645
H -1.0480 0.9121 1.4669
C -0.6945 1.8347 1.0110
H 0.4490 -2.2536 -1.4139
H -1.3290 2.0616 0.1524
O 0.6650 1.7071 0.6287
O -0.8552 -1.1802 -0.2487
O 1.2309 -0.4543 -0.9786

Structure: COCO[SiH2]OC

29
C11H17N
H -1.8526 -2.3525 2.9556
C 0.8527 0.6157 -3.5732
H 1.6625 1.9431 0.8984
H 1.7711 -0.5228 0.1617
C -0.4490 0.3811 -3.9986
H 1.4797 0.1205 2.6587
H -2.3882 -0.3494 -3.4341
H -1.7193 -0.8786 -1.1170
C 0.6818 -0.5251 0.0584
H -0.0408 0.8244 3.1664
H 2.2399 0.5014 -1.9387
H 0.4203 -2.0754 2.3543
C 1.2247 0.3148 -2.2659
C 0.3976 0.0748 2.4994
H -0.7395 0.6110 -5.0139
C 0.3067 -0.2231 -1.3662
H 0.1349 2.5910 1.4965
C 0.0825 0.4712 1.0579
H -1.0021 0.4481 0.9305
H 1.5790 1.0331 -4.2568
H 0.3231 2.2143 -0.2169
N -1.5288 -1.4413 2.6611
C -0.9980 -0.4566 -1.8062
H 0.3327 -1.5291 0.3035
C 0.5765 1.8872 0.7904
H 0.1690 -1.4559 3.9746
C -0.0958 -1.3012 2.9226
H -2.0459 -0.7632 3.2072
C -1.3748 -0.1579 -3.1098

Structure: C[C@H](CCN)Cc1ccccc1